## Computed electron affinities of radicals (isolated molecules, 298.15 K, ±2 kJ/mol)

radical: anion, electron affinity (kJ/mol)
[CH2]C(=O)c1ccc(C(=O)O)cn1: [CH2-]C(=O)c1ccc(C(=O)O)cn1, 224.1
CC(=O)c1ccc(C([O])=O)cn1: CC(=O)c1ccc(C(=O)[O-])cn1, 394.1